Bonds broken and formed, computed (gas phase, 298.15 K, bond dissociation enthalpies in kcal/mol, ±0.7 kcal/mol):

COC(=O)c1ccc2nc(C(C)C)[nH]c2c1 + CCl -> Cc1ccc2nc(C(C)C)[nH]c2c1 + COC(=O)Cl: ΔH 3.6 kcal/mol
  broken: C-C in COC(=O)c1ccc2nc(C(C)C)[nH]c2c1 109.2, C-Cl in CCl 83.6
  formed: C-C in Cc1ccc2nc(C(C)C)[nH]c2c1 103.2, C-Cl in COC(=O)Cl 86.0